**Bond dissociation enthalpies, computed (gas phase, 298.15 K, some bonds left out, ±0.02 eV)**

CSc1cccnc1N:

| bond | radicals formed | bond dissociation enthalpy (eV) |
| --- | --- | --- |
| C-S | [CH3] (methyl radical) + Nc1ncccc1[S] | 2.735 |
| C-S | C[S] + Nc1[c]cccn1 | 3.832 |
| C-N | CSc1[c]nccc1 + [NH2] (amino radical) | 4.603 |
| C-H | [CH2]Sc1cccnc1N + [H] (hydrogen atom) | 4.130 |
| C-H | CSc1[c]ccnc1N + [H] (hydrogen atom) | 4.891 |
| C-H | CSc1c[c]cnc1N + [H] (hydrogen atom) | 4.955 |
| C-H | CSc1cc[c]nc1N + [H] (hydrogen atom) | 4.664 |
| N-H | CSc1cccnc1[NH] + [H] (hydrogen atom) | 4.169 |

O=CCN=CC(=O)O:

| bond | radicals formed | bond dissociation enthalpy (eV) |
| --- | --- | --- |
| C-C | [CH]=O (formyl radical) + [CH2]N=CC(=O)O | 2.892 |
| C-N | [CH2]C=O + [N]=CC(=O)O | 3.010 |
| C-C | [CH]=NCC=O + O=[C]O | 3.897 |
| C-O | O=[C]C=NCC=O + [OH] (hydroxyl radical) | 4.822 |
| C-H | O=[C]CN=CC(=O)O + [H] (hydrogen atom) | 3.902 |
| C-H | O=C[CH]N=CC(=O)O + [H] (hydrogen atom) | 3.480 |
| C-H | O=CCN=[C]C(=O)O + [H] (hydrogen atom) | 4.352 |

OCCC1=NCCO1:

| bond | radicals formed | bond dissociation enthalpy (eV) |
| --- | --- | --- |
| C-O | [OH] (hydroxyl radical) + [CH2]CC1=NCCO1 | 4.235 |
| C-C | [CH2]O + [CH2]C1=NCCO1 | 3.578 |
| C-C | [CH2]CO + [C]1=NCCO1 | 4.866 |
| O-H | [O]CCC1=NCCO1 + [H] (hydrogen atom) | 4.729 |
| C-H | O[CH]CC1=NCCO1 + [H] (hydrogen atom) | 4.108 |
| C-H | OC[CH]C1=NCCO1 + [H] (hydrogen atom) | 4.060 |
| C-H | OCCC1=N[CH]CO1 + [H] (hydrogen atom) | 3.830 |
| C-H | OCCC1=NC[CH]O1 + [H] (hydrogen atom) | 4.142 |

CC(C)(C)C=CCC=O:

| bond | radicals formed | bond dissociation enthalpy (eV) |
| --- | --- | --- |
| C-C | [CH3] (methyl radical) + C[C](C)C=CCC=O | 3.165 |
| C-C | C[C](C)C (tert-butyl radical) + [CH]=CCC=O | 4.259 |
| C-C | [CH]=CC(C)(C)C + [CH2]C=O | 4.040 |
| C-C | [CH2]C=CC(C)(C)C + [CH]=O (formyl radical) | 2.991 |
| C-H | [CH2]C(C)(C)C=CCC=O + [H] (hydrogen atom) | 4.438 |
| C-H | CC(C)(C)[C]=CCC=O + [H] (hydrogen atom) | 4.696 |
| C-H | CC(C)(C)C=[C]CC=O + [H] (hydrogen atom) | 4.704 |
| C-H | CC(C)(C)C=C[CH]C=O + [H] (hydrogen atom) | 3.409 |
| C-H | CC(C)(C)C=CC[C]=O + [H] (hydrogen atom) | 3.851 |

CC(O)(O)Cl:

| bond | radicals formed | bond dissociation enthalpy (eV) |
| --- | --- | --- |
| C-C | [CH3] (methyl radical) + O[C](O)Cl | 3.946 |
| C-O | C[C](O)Cl + [OH] (hydroxyl radical) | 4.301 |
| C-Cl | C[C](O)O + [Cl] (chlorine atom) | 3.677 |
| C-H | [CH2]C(O)(O)Cl + [H] (hydrogen atom) | 4.495 |

CC(=O)C=N:

| bond | radicals formed | bond dissociation enthalpy (eV) |
| --- | --- | --- |
| C-C | [CH3] (methyl radical) + N=C[C]=O | 3.805 |
| C-C | C[C]=O (acetyl radical) + [CH]=N | 3.530 |
| C-H | [CH2]C(=O)C=N + [H] (hydrogen atom) | 4.146 |
| C-H | CC(=O)[C]=N + [H] (hydrogen atom) | 4.164 |
| N-H | CC(=O)C=[N] + [H] (hydrogen atom) | 3.904 |